Calculated enthalpies of homolysis (isolated molecules, 298.15 K, from a machine-learned potential, ±0.5 kcal/mol)

**CC(=O)c1cc(C(N)=O)cc(C(C)=O)n1**

bond	radicals formed	enthalpy of homolysis (kcal/mol)
C-C	methyl radical, [CH3] + CC(=O)c1cc(C(N)=O)cc([C]=O)n1	88.6
C-C	acetyl radical, C[C]=O + CC(=O)c1cc(C(N)=O)c[c]n1	93.7
C-H	[CH2]C(=O)c1cc(C(N)=O)cc(C(C)=O)n1 + hydrogen atom, [H]	95.6
C-C	CC(=O)c1c[c]cc(C(C)=O)n1 + N[C]=O	98.5
C-N	CC(=O)c1cc([C]=O)cc(C(C)=O)n1 + amino radical, [NH2]	100.3
N-H	CC(=O)c1cc(C([NH])=O)cc(C(C)=O)n1 + hydrogen atom, [H]	111.9
C-H	CC(=O)c1[c]c(C(N)=O)cc(C(C)=O)n1 + hydrogen atom, [H]	113.4

**OC(Cl)CCCl**

bond	radicals formed	enthalpy of homolysis (kcal/mol)
C-Cl	O[CH]CCCl + chlorine atom, [Cl]	83.9
C-Cl	[CH2]CC(O)Cl + chlorine atom, [Cl]	85.1
C-C	O[CH]Cl + [CH2]CCl	88.2
C-C	[CH2]C(O)Cl + [CH2]Cl	89.3
C-H	O[C](Cl)CCCl + hydrogen atom, [H]	95.5
C-O	hydroxyl radical, [OH] + Cl[CH]CCCl	96.7
C-H	OC(Cl)C[CH]Cl + hydrogen atom, [H]	98.1
C-H	OC(Cl)[CH]CCl + hydrogen atom, [H]	99.9
O-H	[O]C(Cl)CCCl + hydrogen atom, [H]	106.1

**CC(C)N1CCN(CO)CC1**

bond	radicals formed	enthalpy of homolysis (kcal/mol)
C-N	isopropyl radical, C[CH]C + OCN1CC[N]CC1	79.1
C-C	methyl radical, [CH3] + C[CH]N1CCN(CO)CC1	81.1
C-N	CC(C)N1CC[N]CC1 + [CH2]O	82.7
C-O	[CH2]N1CCN(C(C)C)CC1 + hydroxyl radical, [OH]	90.6
C-H	CC(C)N1[CH]CN(CO)CC1 + hydrogen atom, [H]	91.9
C-H	C[C](C)N1CCN(CO)CC1 + hydrogen atom, [H]	94.1
C-H	CC(C)N1C[CH]N(CO)CC1 + hydrogen atom, [H]	94.9
C-H	CC(C)N1CCN([CH]O)CC1 + hydrogen atom, [H]	95.4
C-H	[CH2]C(C)N1CCN(CO)CC1 + hydrogen atom, [H]	101.3
O-H	CC(C)N1CCN(C[O])CC1 + hydrogen atom, [H]	105.0

**CC(C)c1c[nH]c2cc(F)ccc12**

bond	radicals formed	enthalpy of homolysis (kcal/mol)
C-C	methyl radical, [CH3] + C[CH]c1c[nH]c2cc(F)ccc12	75.8
C-H	C[C](C)c1c[nH]c2cc(F)ccc12 + hydrogen atom, [H]	86.6
N-H	CC(C)C1=C[N]c2cc(F)ccc21 + hydrogen atom, [H]	89.4
C-H	[CH2]C(C)c1c[nH]c2cc(F)ccc12 + hydrogen atom, [H]	101.4
C-C	isopropyl radical, C[CH]C + Fc1ccc2[c]c[nH]c2c1	107.9
C-H	CC(C)c1c[nH]c2cc(F)c[c]c12 + hydrogen atom, [H]	112.4
C-H	CC(C)c1c[nH]c2cc(F)[c]cc12 + hydrogen atom, [H]	115.3
C-H	CC(C)c1c[nH]c2[c]c(F)ccc12 + hydrogen atom, [H]	116.0
C-H	CC(C)c1[c][nH]c2cc(F)ccc12 + hydrogen atom, [H]	119.3
C-F	CC(C)c1c[nH]c2c[c]ccc12 + fluorine atom, [F]	125.9